Enthalpies of isomers (computed, isolated molecules, 298.15 K, machine-learned potential, ±0.014 eV)

**C14H11NO3**

isomer	relative enthalpy (eV)
C=C/C=C(\C(=O)C#CC)c1ccc([N+](=O)[O-])cc1	0.109
C=C/C=C(/C(=O)C#CC)c1ccc([N+](=O)[O-])cc1	0.000

**C11H19ClF2N2O4S2**

isomer	relative enthalpy (eV)
CC(=O)N[C@H]1S[C@H]([C@H](O)C(F)F)C[C@H](S(C)(=O)=O)NC[C@H]1Cl	0.133
CC(=O)N[C@H]1S[C@H]([C@@H](O)C(F)F)C[C@H](S(C)(=O)=O)NC[C@H]1Cl	0.010
CC(=O)N[C@H]1S[C@H]([C@@H](O)C(F)F)C[C@@H](S(C)(=O)=O)NC[C@H]1Cl	0.000

**C7H8ClN3O**

isomer	relative enthalpy (eV)
NNc1c(Cl)cccc1/C=N/O	3.206
CN(C)c1cc(Cl)nc(C=O)n1	1.150
O[C@H]1CCNc2nc(Cl)ncc21	0.394
NCc1cc(Cl)cc(C(N)=O)n1	0.000